**Geometry (calculated, isolated molecules, Å, at the energy minimum)**

**NC[C@H]1CCCCC[C@@H](CONc2nnns2)C1, C11H21N5OS**

39
NC[C@H]1CCCCC[C@@H](CONc2nnns2)C1
H 2.0571 2.2309 2.6122
H -2.2153 -2.6285 -2.7511
C 2.0099 1.9192 1.5655
H 2.4211 -0.0749 2.1719
N -2.6589 -2.2475 -1.9243
H 1.2899 3.8742 1.1366
C -3.3926 -3.1844 -1.2379
H 0.7175 0.2778 2.0686
H 3.8825 -1.7911 0.4159
H -0.9177 -0.1872 0.8175
C -0.4476 2.6050 1.1626
C -0.8649 0.3573 -0.1305
H 1.4347 -1.3385 0.4329
O -1.6869 -1.6560 -1.0961
H -0.5392 2.1133 2.1349
H -0.9489 3.5682 1.2701
C 1.0345 2.8542 0.8447
H 3.2272 0.8232 -0.7132
N 4.0434 -0.7996 0.2903
C 2.9723 -0.2208 -0.5176
H -1.8748 0.1775 -2.0395
H 4.9316 -0.7105 -0.1839
H 0.8231 1.0936 -1.2544
H 1.1883 2.8144 -0.2345
C 1.6333 -0.2819 0.2100
C 1.6726 0.4315 1.5622
H 2.8560 -0.7051 -1.4955
S -3.5883 -3.1955 0.4519
N -4.0777 -4.1269 -1.8352
H -2.9307 -0.0756 -0.6326
C 0.5289 0.1696 -0.7525
H 3.0156 2.0689 1.1671
H 0.4648 -0.5886 -1.5359
H -1.1711 2.3544 -0.8401
N -4.6494 -4.5082 0.2943
N -4.7761 -4.8498 -0.9255
C -1.9278 -0.2422 -1.0313
C -1.2417 1.8223 0.1149
H -2.2950 1.8573 0.4073

Rotational constants (GHz): 0.706, 0.156, 0.144

**NCC1CCCCCC1, C8H17N**

26
NCC1CCCCCC1
C -2.2190 -0.4338 -0.5100
C -0.6293 0.9717 0.9808
C 1.8614 1.1047 0.9443
H -1.0285 -2.1391 -0.0221
H -2.2132 0.3598 -1.2630
H -0.1677 -0.9610 -2.6671
C 0.6502 0.3029 0.4756
H -1.7857 -2.2530 -1.5873
C -1.2697 -1.5618 -0.9187
C 0.6513 0.1708 -1.0506
C -1.9049 0.1422 0.8703
H -3.2385 -0.8229 -0.4847
C 0.0236 -1.1094 -1.6018
H -2.7421 0.7617 1.1998
H -1.8456 -0.6925 1.5758
H 1.6808 0.2267 -1.4044
H 0.7524 -1.9205 -1.5350
H 0.1300 1.0410 -1.4602
H 1.8674 2.0697 0.4306
H -0.7581 1.9074 0.4264
H 3.1860 -0.4321 1.1648
N 3.1066 0.4131 0.6141
H 3.9047 0.9869 0.8494
H -0.4992 1.2519 2.0300
H 0.7300 -0.6955 0.9267
H 1.7573 1.3113 2.0160

Rotational constants (GHz): 2.594, 1.113, 0.862